Geometry, calculated (gas phase, Å, at the energy minimum)

27
C11H15Cl
H -0.45 1.22 1.09
C -0.22 0.43 0.36
H -3.03 -1.23 0.64
H 1.71 -2.26 1.44
H 0.55 1.85 -1.15
H -2.15 1.48 -2.09
C -2.30 1.29 -1.03
C 2.46 -0.87 -0.10
H 4.50 -0.14 -0.13
C 0.27 -0.78 1.10
C 3.79 -0.56 0.58
H -0.41 -1.21 1.83
H -4.42 1.22 -0.23
Cl 4.56 -2.04 1.23
C 0.81 0.96 -0.59
H -1.34 -0.67 -1.11
H -2.14 2.22 -0.47
C -2.78 -0.19 0.46
C 1.99 0.37 -0.81
C -1.52 0.13 -0.37
H 3.66 0.12 1.41
H -3.98 -0.06 -1.37
H 2.67 0.80 -1.54
C -3.61 0.60 -0.59
H -2.75 0.34 1.41
H 2.66 -1.65 -0.84
C 1.44 -1.37 0.88
SMILES: ClC[C@H]1C=C[C@H](C2CCC2)C=C1

28
C13H13ClO
C -2.17 -1.99 -0.39
C -2.31 0.49 -0.56
C -0.86 -1.91 -0.19
H -0.28 -2.80 0.03
H 2.09 -0.39 3.03
C 3.59 1.01 2.39
C -3.04 -0.81 -0.69
C 2.21 1.04 -0.03
H -3.88 -0.81 0.02
H 4.94 2.42 1.46
C -0.10 -0.62 -0.24
C 4.05 1.81 1.34
C -0.99 0.57 -0.36
H -4.15 -1.94 -2.17
H -2.89 1.39 -0.64
Cl -4.88 0.27 -2.43
H 3.70 2.43 -0.68
C -3.65 -0.98 -2.08
H -2.66 -2.96 -0.36
C 1.76 0.24 1.02
H 4.12 1.00 3.33
C 3.36 1.81 0.14
H -0.52 1.54 -0.27
H 0.61 -0.67 -1.07
H 1.69 1.07 -0.97
C 2.46 0.23 2.23
H -2.88 -0.89 -2.84
O 0.67 -0.57 0.98
SMILES: ClC[C@H]1C=C[C@H](Oc2ccccc2)C=C1

24
C12H10BrCl
C -0.90 -0.06 -0.31
C 0.20 1.01 1.63
H 3.35 1.88 1.53
H 0.82 -1.32 -0.03
C 1.47 1.00 2.05
C -2.86 -1.16 -1.20
H -3.89 -1.13 -1.53
C -2.16 -2.36 -1.24
H -0.92 2.00 0.13
H -0.31 -3.37 -0.85
H 0.75 1.76 -1.72
Br 3.67 -0.51 1.11
C 0.97 1.52 -0.68
C 2.24 1.52 -0.27
H -0.60 0.86 2.34
C -0.20 1.19 0.19
H 1.70 0.85 3.10
C -0.21 -1.28 -0.36
Cl -2.95 -3.79 -1.81
H 3.05 1.74 -0.95
C -0.84 -2.43 -0.82
C 2.62 1.19 1.13
H -2.77 0.92 -0.71
C -2.22 -0.02 -0.74
SMILES: Clc1ccc([C@H]2C=C[C@@H](Br)C=C2)cc1

24
C12H10BrCl
C 0.78 0.30 -1.63
C -2.20 -0.81 -0.06
H 2.76 0.42 -2.33
Cl -2.50 -3.96 2.37
H -3.75 -2.18 0.54
C 0.17 1.81 0.25
C -0.04 -1.17 0.92
H -0.54 2.16 0.98
H -1.12 1.16 -1.29
C 2.45 1.87 -0.71
H 0.10 -2.82 2.29
H 0.52 -0.49 -2.33
C -2.71 -1.89 0.64
C -1.87 -2.61 1.48
H 3.39 1.62 -0.21
C 1.41 2.31 0.25
C 2.02 0.80 -1.63
H 0.99 -0.88 1.03
C -0.54 -2.25 1.63
C -0.87 -0.43 0.07
H -2.85 -0.25 -0.72
H 1.69 3.07 0.97
C -0.30 0.75 -0.70
Br 3.01 3.45 -1.80
SMILES: Clc1ccc([C@H]2C=C[C@H](Br)C=C2)cc1